**Bond strengths (computed, isolated molecules, 298.15 K, some bonds left out, from a machine-learned potential, ±0.5 kcal/mol)**

NC(=O)c1nc2ccc(F)cc2[nH]1:

bond: radicals formed; bond dissociation enthalpy (kcal/mol)
C-F: NC(=O)c1nc2cc[c]cc2[nH]1 + fluorine atom ([F]); 126.2
C-H: NC(=O)c1nc2ccc(F)[c]c2[nH]1 + hydrogen atom ([H]); 116.6
N-H: [NH]C(=O)c1nc2ccc(F)cc2[nH]1 + hydrogen atom ([H]); 116.5
C-H: NC(=O)c1nc2c[c]c(F)cc2[nH]1 + hydrogen atom ([H]); 115.6
C-H: NC(=O)c1nc2[c]cc(F)cc2[nH]1 + hydrogen atom ([H]); 115.0
C-C: N[C]=O + Fc1ccc2n[c][nH]c2c1; 110.3
C-N: amino radical ([NH2]) + O=[C]c1nc2ccc(F)cc2[nH]1; 106.6
N-H: NC(=O)C1=Nc2ccc(F)cc2[N]1 + hydrogen atom ([H]); 105.5

NCNC(=O)OCN:

N-H: NC[N]C(=O)OCN + hydrogen atom ([H]); 108.4
N-H: [NH]COC(=O)NCN + hydrogen atom ([H]); 102.9
N-H: [NH]CNC(=O)OCN + hydrogen atom ([H]); 102.2
C-N: [NH]CN + NCO[C]=O; 100.7
C-O: NCN[C]=O + NC[O]; 98.7
C-H: N[CH]OC(=O)NCN + hydrogen atom ([H]); 97.1
C-H: N[CH]NC(=O)OCN + hydrogen atom ([H]); 94.3
C-N: [CH2]N + [NH]C(=O)OCN; 91.3
C-N: [CH2]OC(=O)NCN + amino radical ([NH2]); 90.3
C-O: NCNC([O])=O + [CH2]N; 87.6
C-N: amino radical ([NH2]) + [CH2]NC(=O)OCN; 81.5

CC(=O)NC(=O)NCl:

N-H: CC(=O)[N]C(=O)NCl + hydrogen atom ([H]); 115.3
C-N: acetyl radical (C[C]=O) + [NH]C(=O)NCl; 101.7
C-H: [CH2]C(=O)NC(=O)NCl + hydrogen atom ([H]); 98.2
N-H: CC(=O)NC(=O)[N]Cl + hydrogen atom ([H]); 96.9
C-C: methyl radical ([CH3]) + O=[C]NC(=O)NCl; 91.4
C-N: CC(=O)N[C]=O + [NH]Cl; 83.3
Cl-N: CC(=O)NC([NH])=O + chlorine atom ([Cl]); 65.0